## Calculated reaction enthalpies from bond strengths (gas phase, 298.15 K, bond dissociation enthalpies in kJ/mol, from a machine-learned potential, ±2 kJ/mol)

CC(C)CC(CN)=NO + [H][H] -> CC(C)CC(=N)CN + O
Broken: N-O in CC(C)CC(CN)=NO 258.8, H-H in [H][H] 435.4
Formed: N-H in CC(C)CC(=N)CN 379.9, O-H in O 496.4
ΔH = 694.2 - 876.3 = -182.1 kJ/mol

OCC(CO)CF + Cl -> OCCl + OCCCF
Broken: C-C in OCC(CO)CF 368.4, Cl-H in Cl 431.1
Formed: C-Cl in OCCl 348.1, C-H in OCCCF 422.2
ΔH = 799.5 - 770.3 = 29.2 kJ/mol